## Bonds broken and formed, calculated (isolated molecules, 298.15 K, bond dissociation enthalpies in kcal/mol, ±0.5 kcal/mol)

N#Cc1ccnc(N)n1 + [H][H] -> Nc1ncccn1 + C#N
Broken: C-C in N#Cc1ccnc(N)n1 124.2, H-H in [H][H] 104.1
Formed: C-H in Nc1ncccn1 106.4, C-H in C#N 126.3
ΔH = 228.3 - 232.7 = -4.4 kcal/mol